## Geometry and vibrations, calculated (isolated molecules, Å, at the energy minimum)

### C=C(NO)c1cccn1C(=O)C[C@@H](C)C1CCCCCC1, C17H26N2O2

47
C=C(NO)c1cccn1C(=O)C[C@@H](C)C1CCCCCC1
H 0.030 2.223 1.729
C 0.701 -2.069 -0.814
C -1.065 1.124 0.240
O 0.994 -2.475 -1.912
H 3.005 -1.060 -1.620
O -0.032 -3.855 3.252
C -2.957 -0.977 -0.833
H 0.227 0.325 -1.241
H -1.384 -1.280 -2.255
H -2.387 1.174 -2.470
N 0.650 -3.250 2.167
H 3.225 -0.303 2.640
H -1.802 3.290 -1.618
H 1.097 2.457 -1.932
C -1.026 2.806 -2.216
N 1.726 -1.536 0.012
H -0.410 -1.604 4.050
C 2.862 -0.987 -0.557
H -1.987 1.714 0.239
C 0.334 3.177 -1.620
C 0.817 -1.859 2.357
C 0.305 3.294 -0.097
H 0.642 4.143 -2.025
H -1.116 3.229 -3.218
H -3.542 -0.272 -1.421
H 1.556 -3.702 2.116
H -0.801 -4.249 2.834
H -1.177 -2.956 -0.483
C 0.201 -1.135 3.296
H -1.199 0.354 1.003
H 1.032 1.382 0.568
C 1.753 -1.285 1.385
C 2.906 -0.592 1.654
H 1.229 3.764 0.246
C 0.124 1.986 0.666
C 3.597 -0.389 0.424
C -1.313 1.307 -2.316
H -0.802 -1.700 0.697
C -0.727 -1.972 -0.351
H -3.093 -0.730 0.221
C -1.482 -0.949 -1.218
H 4.527 0.133 0.284
H -3.373 -1.972 -0.997
H -0.827 0.906 -3.210
H 0.327 -0.064 3.298
C -0.855 0.456 -1.126
H -0.506 3.979 0.171

Vibrational wavenumbers, cm⁻¹: 19, 36, 50, 56, 67, 88, 102, 134, 137, 155, 174, 189, 205, 226, 241, 269, 277, 302, 305, 310, 322, 347, 377, 389, 397, 422, 454, 481, 514, 533, 563, 608, 624, 645, 673, 721, 735, 746, 756, 777, 794, 827, 837, 841, 844, 870, 887, 891, 894, 901, 908, 925, 966, 983, 1015, 1020, 1020, 1028, 1050, 1053, 1055, 1062, 1088, 1096, 1114, 1133, 1142, 1162, 1176, 1208, 1220, 1225, 1231, 1239, 1279, 1290, 1300, 1310, 1314, 1327, 1339, 1359, 1369, 1370, 1376, 1385, 1391, 1393, 1396, 1404, 1408, 1416, 1423, 1425, 1439, 1478, 1481, 1487, 1490, 1495, 1498, 1501, 1507, 1509, 1514, 1517, 1602, 1702, 1773, 3004, 3010, 3013, 3019, 3019, 3020, 3026, 3036, 3039, 3054, 3058, 3062, 3065, 3070, 3074, 3075, 3106, 3119, 3152, 3177, 3249, 3262, 3279, 3288, 3500, 3821
Zero-point energy: 1083 kJ/mol
Entropy at 298.15 K (vibrations below 60 cm^-1 counted as 60): 621.5 J/(mol K)
Rotational constants (GHz): 0.428, 0.236, 0.214

### COCC(=O)[C@@H]1Cc2cnnnc2C[C@@H]1Cl, C10H12ClN3O2

28
COCC(=O)[C@@H]1Cc2cnnnc2C[C@@H]1Cl
H 1.320 -1.110 1.568
C -0.394 -0.013 -0.409
H 1.541 0.783 0.135
H 0.656 1.092 -3.502
H 3.667 -0.628 -2.547
C -0.608 -0.718 2.354
C 0.714 -0.239 1.832
N -2.853 -1.678 3.467
C -1.755 -0.714 1.576
H 1.242 0.292 2.621
O 1.783 -0.012 -2.150
H 0.042 -0.989 -0.646
C -2.873 -1.225 2.214
H 1.253 1.991 -2.095
C -0.442 0.768 -1.710
O -1.473 1.204 -2.164
H -2.289 0.793 0.176
C -1.790 -0.177 0.176
N -0.612 -1.177 3.613
H -2.388 -0.828 -0.461
C 3.022 0.209 -2.795
N -1.719 -1.644 4.151
C 0.867 1.019 -2.432
C 0.570 0.625 0.593
H -3.832 -1.284 1.715
Cl -0.022 2.263 1.047
H 2.894 0.260 -3.878
H 3.481 1.139 -2.449

Vibrational wavenumbers, cm⁻¹: 34, 55, 67, 80, 89, 117, 131, 171, 210, 232, 250, 272, 318, 326, 385, 398, 456, 489, 516, 528, 565, 624, 633, 679, 728, 773, 786, 845, 900, 910, 951, 967, 979, 996, 1013, 1032, 1060, 1098, 1136, 1147, 1188, 1189, 1204, 1214, 1232, 1237, 1248, 1252, 1271, 1295, 1313, 1334, 1352, 1377, 1395, 1416, 1429, 1466, 1474, 1479, 1499, 1502, 1520, 1590, 1609, 1780, 2976, 3006, 3032, 3038, 3056, 3062, 3069, 3103, 3120, 3140, 3152, 3176
Zero-point energy: 573 kJ/mol
Entropy at 298.15 K (vibrations below 60 cm^-1 counted as 60): 515.2 J/(mol K)
Rotational constants (GHz): 0.928, 0.279, 0.268

### COCC(=O)[C@@H]1Cc2cnnnc2C[C@H]1Cl, C10H12ClN3O2

28
COCC(=O)[C@@H]1Cc2cnnnc2C[C@H]1Cl
O 1.055 -0.274 2.656
C 0.699 1.140 -1.224
H 3.050 -0.063 3.180
C 2.081 -0.301 3.629
H -1.087 0.222 1.578
H 1.835 0.447 4.375
C -1.490 0.038 -1.835
C -1.886 -0.144 -0.399
C -0.722 0.060 0.563
Cl -0.911 2.751 0.253
N 0.002 0.837 -3.509
H 2.143 -1.283 4.103
H 1.336 -2.232 2.025
N -1.945 -0.197 -4.169
H -3.219 -0.892 -2.730
C -2.279 -0.381 -2.893
C 0.181 -1.163 0.600
H 2.237 -1.008 1.122
H 0.903 1.444 0.906
N -0.806 0.416 -4.459
C -0.314 0.659 -2.219
H -2.306 -1.141 -0.265
O 0.060 -2.080 -0.179
H 1.517 0.413 -1.192
H -2.668 0.579 -0.161
C 0.119 1.282 0.172
H 1.125 2.081 -1.566
C 1.287 -1.210 1.637

Vibrational wavenumbers, cm⁻¹: 36, 46, 63, 76, 90, 109, 144, 164, 230, 232, 248, 307, 320, 340, 369, 398, 461, 490, 508, 521, 565, 615, 642, 716, 752, 775, 792, 827, 884, 909, 945, 965, 980, 997, 1017, 1022, 1040, 1100, 1129, 1147, 1186, 1193, 1196, 1224, 1229, 1240, 1252, 1253, 1274, 1288, 1309, 1343, 1372, 1378, 1397, 1400, 1428, 1465, 1466, 1477, 1496, 1502, 1518, 1594, 1610, 1773, 2973, 3006, 3026, 3042, 3059, 3068, 3082, 3107, 3120, 3135, 3154, 3177
Zero-point energy: 573 kJ/mol
Entropy at 298.15 K (vibrations below 60 cm^-1 counted as 60): 514.2 J/(mol K)
Rotational constants (GHz): 0.854, 0.321, 0.277

### C[Si](C)(C)[C@@H]1COC[C@@H](CCCc2nnco2)C1, C13H24N2O2Si

42
C[Si](C)(C)[C@@H]1COC[C@@H](CCCc2nnco2)C1
N -0.913 -3.256 -0.818
H 1.098 -2.424 2.273
C 0.195 0.879 -2.287
C 1.163 -1.606 2.992
C -1.314 -0.798 -3.447
C 0.263 1.956 -1.206
H -1.269 1.037 0.038
C 1.694 2.439 -1.004
C -0.797 -3.930 -1.904
H -0.371 2.331 0.812
N -1.127 -1.928 -1.223
C -1.229 0.541 -2.721
H 0.764 1.210 -3.161
O -0.912 -3.179 -3.024
H -0.627 -4.985 -2.016
H 0.694 -0.018 -1.922
C -1.686 -0.771 2.284
C -1.118 -1.936 -2.512
C -0.272 1.465 0.147
H -1.610 1.322 -3.380
H -2.368 0.055 2.076
H -0.331 2.818 -1.534
H 1.698 3.305 -0.327
C 0.166 1.190 3.732
H 1.194 1.513 3.904
H 0.698 -0.451 0.149
H 2.144 2.739 -1.949
H 2.115 1.893 1.486
H -2.022 -1.255 3.202
H 2.812 0.294 1.164
H -2.286 -0.921 -3.929
H -1.768 -1.489 1.467
C 2.082 1.023 0.815
C 0.676 0.442 0.784
H -0.240 0.854 4.688
H 2.210 -1.311 3.075
H -1.890 0.502 -1.857
H 0.850 -1.991 3.964
O 2.528 1.426 -0.474
Si 0.077 -0.181 2.458
H -0.562 -0.866 -4.235
H -0.410 2.062 3.418

Vibrational wavenumbers, cm⁻¹: 10, 18, 33, 46, 70, 92, 103, 136, 151, 161, 165, 183, 190, 195, 198, 219, 236, 260, 282, 290, 310, 339, 392, 404, 447, 493, 518, 620, 650, 663, 665, 678, 683, 698, 702, 741, 764, 779, 820, 839, 856, 860, 862, 875, 888, 899, 914, 931, 961, 970, 977, 1001, 1018, 1042, 1065, 1081, 1092, 1129, 1134, 1136, 1165, 1173, 1215, 1225, 1229, 1241, 1284, 1285, 1288, 1290, 1294, 1305, 1323, 1330, 1344, 1362, 1370, 1386, 1396, 1410, 1412, 1424, 1458, 1461, 1462, 1470, 1472, 1478, 1484, 1486, 1494, 1496, 1504, 1508, 1563, 1621, 2961, 2969, 3000, 3012, 3024, 3024, 3024, 3026, 3029, 3044, 3054, 3080, 3084, 3086, 3092, 3094, 3105, 3106, 3107, 3108, 3109, 3110, 3115, 3298
Zero-point energy: 947 kJ/mol
Entropy at 298.15 K (vibrations below 60 cm^-1 counted as 60): 613.4 J/(mol K)
Rotational constants (GHz): 0.463, 0.285, 0.211

### C=C(C)CC(O)O, C5H10O2

17
C=C(C)CC(O)O
H 1.042 -0.620 2.352
C -0.484 -0.512 0.831
H 0.659 -0.943 -1.711
C 0.926 -0.229 1.340
C -0.752 0.121 -0.509
C -0.395 -0.673 -1.729
H -1.176 -0.120 1.575
H -1.549 1.902 0.301
C -1.268 1.352 -0.587
H -1.443 1.826 -1.544
H -0.612 -1.594 0.778
H 2.715 -0.613 0.750
O 1.833 -0.863 0.466
H -0.965 -1.604 -1.748
H 0.887 1.550 0.627
H -0.611 -0.117 -2.639
O 1.194 1.138 1.445

Vibrational wavenumbers, cm⁻¹: 68, 132, 189, 194, 321, 339, 405, 423, 439, 480, 567, 675, 749, 829, 908, 924, 927, 1003, 1026, 1074, 1095, 1106, 1215, 1240, 1312, 1326, 1381, 1414, 1419, 1451, 1472, 1483, 1490, 1509, 1695, 3037, 3055, 3067, 3107, 3116, 3135, 3139, 3228, 3745, 3834
Zero-point energy: 387 kJ/mol
Entropy at 298.15 K (vibrations below 60 cm^-1 counted as 60): 364.6 J/(mol K)
Rotational constants (GHz): 3.757, 2.094, 1.662